## Calculated bonds broken and formed (isolated molecules, 298.15 K, bond dissociation enthalpies in kJ/mol, ±2 kJ/mol)

CC(=O)NC1CCCC(Cl)C1 + BrBr (bromine) → Br (hydrogen bromide) + CC(=O)NC1CCCC(Cl)(Br)C1
Broken: H-C in CC(=O)NC1CCCC(Cl)C1 404.5, Br-Br in BrBr (bromine) 192.5
Formed: H-Br in Br (hydrogen bromide) 364.7, C-Br in CC(=O)NC1CCCC(Cl)(Br)C1 273.2
ΔH = 597.0 - 637.9 = -40.9 kJ/mol

CC(=O)NC1CCCC(F)C1 + C (methane) → CC1CCCC(F)C1 + CC(N)=O (acetamide)
Broken: C-N in CC(=O)NC1CCCC(F)C1 400.3, C-H in C (methane) 438.0
Formed: C-C in CC1CCCC(F)C1 373.1, N-H in CC(N)=O (acetamide) 466.9
ΔH = 838.3 - 840.0 = -1.7 kJ/mol